**Geometry and vibrations (computed, isolated molecules, Å, at the energy minimum)**

ONc1nc2c([nH]1)CCC[C@@H]2[C@@H](O)[C@H]1CCCCc2[nH]ncc21, C16H23N5O2:

Frequencies (harmonic, cm-1): 42, 66, 90, 104, 108, 125, 134, 153, 168, 183, 212, 238, 253, 267, 279, 294, 308, 327, 343, 354, 395, 413, 446, 473, 483, 501, 519, 521, 542, 570, 615, 626, 650, 663, 673, 688, 720, 726, 748, 773, 784, 795, 817, 830, 857, 873, 886, 890, 910, 933, 945, 960, 964, 982, 1001, 1033, 1037, 1050, 1068, 1074, 1095, 1112, 1114, 1117, 1121, 1156, 1177, 1190, 1193, 1201, 1209, 1226, 1229, 1260, 1275, 1278, 1288, 1296, 1317, 1319, 1333, 1334, 1343, 1357, 1366, 1370, 1377, 1378, 1387, 1393, 1397, 1410, 1431, 1445, 1463, 1479, 1486, 1490, 1492, 1494, 1503, 1503, 1510, 1512, 1543, 1556, 1612, 1625, 1667, 3012, 3020, 3023, 3032, 3033, 3035, 3038, 3041, 3046, 3052, 3064, 3071, 3071, 3082, 3087, 3092, 3106, 3249, 3462, 3516, 3632, 3668, 3673
Zero-point energy: 10.787 eV
Entropy at 298.15 K (vibrations below 60 cm^-1 counted as 60): 581.3 J/(mol K)
Rotational constants (GHz): 0.382, 0.272, 0.196

46
C16H23N5O2
C -1.154 0.453 -1.405
H 0.619 -1.699 3.412
C 0.789 -3.348 -1.331
H -1.397 0.910 -2.370
H 0.477 -3.857 1.557
H -0.262 -0.849 -3.512
H 2.004 2.884 -0.242
H -0.188 4.841 0.505
H -0.841 2.906 -1.255
H 0.555 1.337 3.580
H 1.565 -1.436 -1.910
H -0.669 3.298 2.500
N -1.562 -1.530 0.871
C -0.415 -1.630 -2.764
H 1.208 4.345 1.443
C 1.105 3.442 -0.509
C -1.019 -1.844 -0.370
C 1.242 -0.262 1.063
H 1.459 -2.577 -3.237
H 1.692 -1.122 0.594
H -0.982 -2.423 -3.258
C 0.187 2.549 -1.348
H 1.764 -3.622 -0.923
O 0.100 -2.457 3.756
O -2.162 0.893 -0.510
C 0.190 1.616 1.515
H 1.436 4.292 -1.106
C -0.453 2.957 1.486
C 0.435 3.983 0.762
N -1.155 -2.405 3.082
H -2.326 -1.195 -1.897
C -1.277 -1.068 -1.614
H -1.650 -1.571 3.376
H -2.150 0.278 0.241
N 0.625 1.002 2.637
C 0.553 0.803 0.455
H -1.406 2.860 0.968
H 0.447 2.640 -2.404
H 0.993 0.569 -1.599
C 0.218 1.041 -0.989
C -0.116 -2.854 -0.259
N 1.274 -0.156 2.391
H 0.384 -4.241 -1.816
N -0.108 -3.192 1.083
C -0.968 -2.349 1.703
C 0.939 -2.214 -2.350

ONc1nc2c([nH]1)CCC[C@@H]2[C@H](O)[C@H]1CCCCc2[nH]ncc21, C16H23N5O2:

Frequencies (harmonic, cm-1): 16, 38, 45, 60, 74, 84, 103, 131, 153, 184, 207, 211, 228, 258, 277, 300, 304, 329, 350, 363, 370, 388, 397, 423, 449, 458, 479, 494, 515, 519, 546, 556, 633, 644, 668, 675, 693, 719, 728, 737, 757, 782, 819, 858, 880, 883, 886, 901, 910, 924, 929, 956, 974, 986, 1003, 1032, 1044, 1060, 1070, 1082, 1097, 1109, 1124, 1128, 1136, 1157, 1172, 1176, 1184, 1201, 1213, 1234, 1238, 1247, 1268, 1271, 1286, 1296, 1301, 1316, 1327, 1333, 1344, 1372, 1378, 1380, 1383, 1387, 1387, 1395, 1400, 1408, 1416, 1425, 1436, 1452, 1454, 1480, 1486, 1490, 1492, 1494, 1500, 1506, 1543, 1551, 1606, 1630, 1662, 3017, 3019, 3023, 3023, 3028, 3030, 3031, 3033, 3038, 3059, 3061, 3064, 3068, 3077, 3078, 3088, 3090, 3237, 3518, 3675, 3678, 3766, 3825
Zero-point energy: 10.746 eV
Entropy at 298.15 K (vibrations below 60 cm^-1 counted as 60): 611.1 J/(mol K)
Rotational constants (GHz): 0.433, 0.155, 0.147

46
C16H23N5O2
C 1.633 -3.349 0.202
C 2.884 -1.569 -0.074
H -1.387 -0.683 -2.798
C 3.503 0.715 -0.657
H 3.275 0.670 -1.725
N -2.355 2.281 -2.540
C -2.555 3.053 -0.171
H -4.381 2.100 0.437
C 2.236 1.106 0.104
H 0.189 -1.049 1.914
N 1.283 -4.676 0.487
H -3.526 -0.276 0.698
C -1.473 -0.021 0.150
N -2.038 1.230 -3.316
C -2.861 1.438 1.814
H -1.933 1.822 2.247
H -2.385 -0.631 1.984
H 3.712 -3.557 0.070
H 2.467 -6.135 0.645
H 0.401 -4.876 0.030
C -0.127 0.445 0.738
C 4.042 -0.647 -0.205
N 2.919 -2.944 0.116
H -0.175 1.526 0.892
C -3.483 2.504 0.912
H 1.949 2.127 -0.158
H -3.024 3.914 -0.653
H -2.669 3.130 -2.972
C -2.222 2.039 -1.213
H 4.558 -0.546 0.754
H -3.803 3.340 1.537
O 2.256 -5.552 -0.087
H -1.357 -1.075 -0.113
H -3.538 1.284 2.656
H 4.773 -1.023 -0.924
H -1.638 3.421 0.298
C -2.607 0.069 1.179
O 0.101 -0.096 2.030
C -1.785 0.732 -1.107
N 0.773 -2.371 0.098
H 4.273 1.475 -0.523
C 1.565 -1.237 -0.076
C 1.062 0.167 -0.196
H 2.429 1.086 1.180
H 0.727 0.351 -1.221
C -1.691 0.289 -2.444